## Bonds broken and formed (calculated, isolated molecules, 298.15 K, bond dissociation enthalpies in kcal/mol, from a machine-learned potential, ±0.5 kcal/mol)

COCc1ccn[nH]1 + chloromethane, CCl → methane, C + ClCOCc1ccn[nH]1; broken H-C in COCc1ccn[nH]1 97.1, C-Cl in chloromethane, CCl 83.6; formed H-C in methane, C 104.7, C-Cl in ClCOCc1ccn[nH]1 84.0; ΔH 180.7 - 188.7 = -8.0 kcal/mol

CCC(C)CC(N)=O + chlorine, ClCl → NC(=O)Cl + CCC(C)CCl; broken C-C in CCC(C)CC(N)=O 87.6, Cl-Cl in chlorine, ClCl 57.8; formed C-Cl in NC(=O)Cl 84.4, C-Cl in CCC(C)CCl 85.7; ΔH 145.4 - 170.1 = -24.7 kcal/mol

C#Cc1ncco1 + chlorine, ClCl → hydrogen chloride, Cl + C#Cc1ncc(Cl)o1; broken H-C in C#Cc1ncco1 121.3, Cl-Cl in chlorine, ClCl 57.8; formed H-Cl in hydrogen chloride, Cl 103.0, C-Cl in C#Cc1ncc(Cl)o1 101.1; ΔH 179.1 - 204.1 = -25.0 kcal/mol

O=[N+]([O-])c1ccnnn1 + hydrogen bromide, Br → Brc1ccnnn1 + O=[NH+][O-]; broken C-N in O=[N+]([O-])c1ccnnn1 60.9, Br-H in hydrogen bromide, Br 87.2; formed C-Br in Brc1ccnnn1 75.7, N-H in O=[NH+][O-] 70.4; ΔH 148.1 - 146.1 = 2.0 kcal/mol

CCc1cscc1O + bromine, BrBr → Oc1cscc1CCBr + hydrogen bromide, Br; broken C-H in CCc1cscc1O 102.2, Br-Br in bromine, BrBr 46.0; formed C-Br in Oc1cscc1CCBr 72.4, H-Br in hydrogen bromide, Br 87.2; ΔH 148.2 - 159.6 = -11.4 kcal/mol